# Bond strengths (calculated, gas phase, 298.15 K, from a machine-learned potential, ±2 kJ/mol)

## CC[N+](=O)[O-]

bond: radicals formed | bond dissociation enthalpy (kJ/mol)
C-C: methyl radical, [CH3] + [CH2][N+](=O)[O-] | 381
C-H: [CH2]C[N+](=O)[O-] + hydrogen atom, [H] | 431
C-H: C[CH][N+](=O)[O-] + hydrogen atom, [H] | 401
C-N: ethyl radical, [CH2]C + O=[N+][O-] | 258

## O=[N+]([O-])c1ccc(C2=CCC2)cc1

C-C: O=[N+]([O-])c1cc[c]cc1 + [C]1=CCC1 | 508
C-H: O=[N+]([O-])c1[c]cc(C2=CCC2)cc1 + hydrogen atom, [H] | 483
C-H: O=[N+]([O-])c1c[c]c(C2=CCC2)cc1 + hydrogen atom, [H] | 476
C-H: O=[N+]([O-])c1ccc(C2=[C]CC2)cc1 + hydrogen atom, [H] | 468
C-H: O=[N+]([O-])c1ccc(C2=C[CH]C2)cc1 + hydrogen atom, [H] | 357
C-H: O=[N+]([O-])c1ccc(C2=CC[CH]2)cc1 + hydrogen atom, [H] | 386
C-N: O=[N+][O-] + [c]1ccc(C2=CCC2)cc1 | 310

## O=[N+]([O-])C1CCCC1Cc1ccccc1

C-C: O=[N+]([O-])C1[CH]CCC1 + benzyl radical, [CH2]c1ccccc1 | 315
C-C: [CH2]C1CCCC1[N+](=O)[O-] + phenyl radical, [c]1ccccc1 | 435
C-H: O=[N+]([O-])[C]1CCCC1Cc1ccccc1 + hydrogen atom, [H] | 383
C-H: O=[N+]([O-])C1[CH]CCC1Cc1ccccc1 + hydrogen atom, [H] | 408
C-H: O=[N+]([O-])C1C[CH]CC1Cc1ccccc1 + hydrogen atom, [H] | 407
C-H: O=[N+]([O-])C1CC[CH]C1Cc1ccccc1 + hydrogen atom, [H] | 410
C-H: O=[N+]([O-])C1CCC[C]1Cc1ccccc1 + hydrogen atom, [H] | 393
C-H: O=[N+]([O-])C1CCCC1[CH]c1ccccc1 + hydrogen atom, [H] | 373
C-H: O=[N+]([O-])C1CCCC1Cc1[c]cccc1 + hydrogen atom, [H] | 470
C-H: O=[N+]([O-])C1CCCC1Cc1c[c]ccc1 + hydrogen atom, [H] | 471
C-H: O=[N+]([O-])C1CCCC1Cc1cc[c]cc1 + hydrogen atom, [H] | 472
C-N: O=[N+][O-] + [CH]1CCCC1Cc1ccccc1 | 259

## C[Si](C)(C)C1C=CC(CC(=O)O)C=C1

C-Si: methyl radical, [CH3] + C[Si](C)C1C=CC(CC(=O)O)C=C1 | 388
C-Si: C[Si](C)C + O=C(O)CC1C=C[CH]C=C1 | 283
C-C: C[Si](C)(C)C1C=C[CH]C=C1 + [CH2]C(=O)O | 253
C-C: [CH2]C1C=CC([Si](C)(C)C)C=C1 + O=[C]O | 393
C-O: C[Si](C)(C)C1C=CC(C[C]=O)C=C1 + hydroxyl radical, [OH] | 456
C-H: [CH2][Si](C)(C)C1C=CC(CC(=O)O)C=C1 + hydrogen atom, [H] | 423
C-H: C[Si](C)(C)[C]1C=CC(CC(=O)O)C=C1 + hydrogen atom, [H] | 320
C-H: C[Si](C)(C)C1[C]=CC(CC(=O)O)C=C1 + hydrogen atom, [H] | 457
C-H: C[Si](C)(C)C1C=[C]C(CC(=O)O)C=C1 + hydrogen atom, [H] | 460
C-H: C[Si](C)(C)C1C=C[C](CC(=O)O)C=C1 + hydrogen atom, [H] | 309
C-H: C[Si](C)(C)C1C=CC([CH]C(=O)O)C=C1 + hydrogen atom, [H] | 395
O-H: C[Si](C)(C)C1C=CC(CC([O])=O)C=C1 + hydrogen atom, [H] | 458

## CC(=O)C1CN1OC(F)(F)F

C-C: methyl radical, [CH3] + O=[C]C1CN1OC(F)(F)F | 365
C-C: acetyl radical, C[C]=O + FC(F)(F)ON1[CH]C1 | 373
N-O: CC(=O)C1C[N]1 + [O]C(F)(F)F | 257
C-O: CC(=O)C1CN1[O] + F[C](F)F | 354
C-F: CC(=O)C1CN1O[C](F)F + fluorine atom, [F] | 537
C-H: [CH2]C(=O)C1CN1OC(F)(F)F + hydrogen atom, [H] | 402
C-H: CC(=O)[C]1CN1OC(F)(F)F + hydrogen atom, [H] | 423
C-H: CC(=O)C1[CH]N1OC(F)(F)F + hydrogen atom, [H] | 440

## C#CCC(=O)Nc1cccc(Br)c1

C-C: [C]#C + [CH2]C(=O)Nc1cccc(Br)c1 | 510
C-C: C#C[CH2] + O=[C]Nc1cccc(Br)c1 | 324
C-N: C#CC[C]=O + [NH]c1cccc(Br)c1 | 364
C-N: C#CCC([NH])=O + Brc1c[c]ccc1 | 473
C-Br: C#CCC(=O)Nc1c[c]ccc1 + bromine atom, [Br] | 343
C-H: [C]#CCC(=O)Nc1cccc(Br)c1 + hydrogen atom, [H] | 560
C-H: C#C[CH]C(=O)Nc1cccc(Br)c1 + hydrogen atom, [H] | 361
N-H: C#CCC(=O)[N]c1cccc(Br)c1 + hydrogen atom, [H] | 416
C-H: C#CCC(=O)Nc1[c]ccc(Br)c1 + hydrogen atom, [H] | 477
C-H: C#CCC(=O)Nc1c[c]cc(Br)c1 + hydrogen atom, [H] | 472
C-H: C#CCC(=O)Nc1cc[c]c(Br)c1 + hydrogen atom, [H] | 480
C-H: C#CCC(=O)Nc1[c]c(Br)ccc1 + hydrogen atom, [H] | 479